# Bond strengths of O=CNC(=O)NC1CCC1 (calculated, gas phase, 298.15 K, machine-learned potential, ±2 kJ/mol)

bond: radicals formed, bond dissociation enthalpy (kJ/mol)
C-N: [CH]=O + [NH]C(=O)NC1CCC1, 424.1
C-N: [NH]C=O + O=[C]NC1CCC1, 437.5
C-N: O=[C]NC=O + [NH]C1CCC1, 417.5
C-N: [NH]C(=O)NC=O + [CH]1CCC1, 418.1
C-H: O=[C]NC(=O)NC1CCC1 + [H], 395.7
N-H: O=C[N]C(=O)NC1CCC1 + [H], 485.5
N-H: O=CNC(=O)[N]C1CCC1 + [H], 449.9
C-H: O=CNC(=O)N[C]1CCC1 + [H], 395.1
C-H: O=CNC(=O)NC1[CH]CC1 + [H], 420.2
C-H: O=CNC(=O)NC1C[CH]C1 + [H], 419.3